# Bond lengths and angles (calculated, isolated molecules, atoms numbered as in the SMILES, hydrogens last)

## FC/C=N/CC1CC1

| bond | length (Å) |
| --- | --- |
| F1-C2 | 1.387 |
| C2-C3 | 1.495 |
| C3=N4 | 1.265 |
| N4-C5 | 1.453 |
| C5-C6 | 1.504 |
| C6-C7 | 1.500 |
| C7-C8 | 1.506 |
| C8-C6 | 1.500 |

| angle | value (degrees) |
| --- | --- |
| F1-C2-C3 | 109.4 |
| C2-C3-N4 | 120.5 |
| C3-N4-C5 | 117.1 |
| N4-C5-C6 | 110.0 |
| C5-C6-C7 | 118.9 |
| C5-C6-C8 | 118.6 |
| C7-C6-C8 | 60.3 |
| C6-C7-C8 | 59.9 |
| C7-C8-C6 | 59.9 |

## FC/C=N\CC1CC1

| bond | length (Å) |
| --- | --- |
| F1-C2 | 1.382 |
| C2-C3 | 1.501 |
| C3=N4 | 1.268 |
| N4-C5 | 1.458 |
| C5-C6 | 1.508 |
| C6-C7 | 1.499 |
| C7-C8 | 1.506 |
| C8-C6 | 1.499 |

| angle | value (degrees) |
| --- | --- |
| F1-C2-C3 | 109.4 |
| C2-C3-N4 | 126.0 |
| C3-N4-C5 | 117.4 |
| N4-C5-C6 | 111.4 |
| C5-C6-C7 | 120.4 |
| C5-C6-C8 | 120.1 |
| C7-C6-C8 | 60.3 |
| C6-C7-C8 | 59.9 |
| C7-C8-C6 | 59.8 |

## C=CC/N=C/CC#N

| bond | length (Å) |
| --- | --- |
| C1=C2 | 1.331 |
| C2-C3 | 1.497 |
| C3-N4 | 1.457 |
| N4=C5 | 1.264 |
| C5-C6 | 1.506 |
| C6-C7 | 1.463 |
| C7#N8 | 1.156 |

| angle | value (degrees) |
| --- | --- |
| C1-C2-C3 | 123.5 |
| C2-C3-N4 | 109.9 |
| C3-N4-C5 | 117.1 |
| N4-C5-C6 | 120.0 |
| C5-C6-C7 | 111.5 |
| C6-C7-N8 | 178.5 |

## COC(=O)C[P@@](C)[C@@]1(OC)C[C@@H](C)CC[C@H]1Cc1ncsn1

| bond | length (Å) |
| --- | --- |
| C1-O2 | 1.432 |
| O2-C3 | 1.342 |
| C3=O4 | 1.207 |
| C3-C5 | 1.497 |
| C5-P6 | 1.868 |
| P6-C7 | 1.839 |
| P6-C8 | 1.914 |
| C8-O9 | 1.433 |
| O9-C10 | 1.414 |
| C8-C11 | 1.524 |
| C11-C12 | 1.530 |
| C12-C13 | 1.521 |
| C12-C14 | 1.525 |
| C14-C15 | 1.524 |
| C15-C16 | 1.532 |
| C16-C17 | 1.536 |
| C17-C18 | 1.494 |
| C18:N19 | 1.373 |
| N19:C20 | 1.307 |
| C20:S21 | 1.702 |
| S21:N22 | 1.644 |
| C16-C8 | 1.542 |
| N22:C18 | 1.318 |

| angle | value (degrees) |
| --- | --- |
| C1-O2-C3 | 114.5 |
| O2-C3-O4 | 123.3 |
| O2-C3-C5 | 111.7 |
| O4-C3-C5 | 125.1 |
| C3-C5-P6 | 116.0 |
| C5-P6-C7 | 94.8 |
| C5-P6-C8 | 104.5 |
| C7-P6-C8 | 99.0 |
| P6-C8-O9 | 106.8 |
| P6-C8-C11 | 113.6 |
| P6-C8-C16 | 110.7 |
| O9-C8-C11 | 104.5 |
| O9-C8-C16 | 110.0 |
| C11-C8-C16 | 111.0 |

## COC(=O)C[P@@](C)[C@@]1(OC)C[C@H](C)CC[C@@H]1Cc1ncsn1

| bond | length (Å) |
| --- | --- |
| C1-O2 | 1.431 |
| O2-C3 | 1.341 |
| C3=O4 | 1.209 |
| C3-C5 | 1.496 |
| C5-P6 | 1.863 |
| P6-C7 | 1.837 |
| P6-C8 | 1.902 |
| C8-O9 | 1.434 |
| O9-C10 | 1.418 |
| C8-C11 | 1.534 |
| C11-C12 | 1.532 |
| C12-C13 | 1.522 |
| C12-C14 | 1.525 |
| C14-C15 | 1.524 |
| C15-C16 | 1.531 |
| C16-C17 | 1.540 |
| C17-C18 | 1.493 |
| C18:N19 | 1.373 |
| N19:C20 | 1.307 |
| C20:S21 | 1.702 |
| S21:N22 | 1.644 |
| C16-C8 | 1.543 |
| N22:C18 | 1.318 |

| angle | value (degrees) |
| --- | --- |
| C1-O2-C3 | 114.6 |
| O2-C3-O4 | 123.0 |
| O2-C3-C5 | 111.5 |
| O4-C3-C5 | 125.5 |
| C3-C5-P6 | 113.0 |
| C5-P6-C7 | 95.9 |
| C5-P6-C8 | 100.5 |
| C7-P6-C8 | 99.5 |
| P6-C8-O9 | 108.4 |
| P6-C8-C11 | 109.3 |
| P6-C8-C16 | 108.5 |
| O9-C8-C11 | 114.3 |
| O9-C8-C16 | 106.3 |
| C11-C8-C16 | 109.9 |

## COC(=O)C[P@@](C)[C@@]1(OC)C[C@H](C)CC[C@H]1Cc1ncsn1

| bond | length (Å) |
| --- | --- |
| C1-O2 | 1.430 |
| O2-C3 | 1.343 |
| C3=O4 | 1.206 |
| C3-C5 | 1.501 |
| C5-P6 | 1.862 |
| P6-C7 | 1.836 |
| P6-C8 | 1.891 |
| C8-O9 | 1.440 |
| O9-C10 | 1.414 |
| C8-C11 | 1.538 |
| C11-C12 | 1.522 |
| C12-C13 | 1.521 |
| C12-C14 | 1.521 |
| C14-C15 | 1.519 |
| C15-C16 | 1.537 |
| C16-C17 | 1.539 |
| C17-C18 | 1.494 |
| C18:N19 | 1.374 |
| N19:C20 | 1.306 |
| C20:S21 | 1.703 |
| S21:N22 | 1.647 |
| C16-C8 | 1.545 |
| N22:C18 | 1.316 |

| angle | value (degrees) |
| --- | --- |
| C1-O2-C3 | 114.2 |
| O2-C3-O4 | 123.3 |
| O2-C3-C5 | 111.8 |
| O4-C3-C5 | 124.9 |
| C3-C5-P6 | 116.4 |
| C5-P6-C7 | 98.8 |
| C5-P6-C8 | 102.0 |
| C7-P6-C8 | 103.2 |
| P6-C8-O9 | 111.0 |
| P6-C8-C11 | 109.7 |
| P6-C8-C16 | 110.5 |
| O9-C8-C11 | 102.1 |
| O9-C8-C16 | 115.3 |
| C11-C8-C16 | 107.8 |